## Conformers (computed, isolated molecules, atoms numbered as in the SMILES, hydrogens last, from a machine-learned potential, ±0.004 eV)

### OCC[C@@H]1N[C@@]2(/C=N\C3CCCC3)N[C@@H]12

conformer: shape | relative energy (eV)
1: H16-O1-C2-C3 -44°; O1-C2-C3-C4 74°; C2-C3-C4-N5 -56°; N5-C6-C7-N8 -43°; C7-N8-C9-C10 105°; hydrogen bond O1-H···N5 1.99 Å | 0.000
2: H16-O1-C2-C3 -39°; O1-C2-C3-C4 74°; C2-C3-C4-N5 -58°; N5-C6-C7-N8 132°; C7-N8-C9-C10 103°; hydrogen bond O1-H···N5 2.02 Å | 0.041
3: H16-O1-C2-C3 180°; O1-C2-C3-C4 -61°; C2-C3-C4-N5 -66°; N5-C6-C7-N8 -161°; C7-N8-C9-C10 106° | 0.063
4: H16-O1-C2-C3 -180°; O1-C2-C3-C4 -63°; C2-C3-C4-N5 -178°; N5-C6-C7-N8 -51°; C7-N8-C9-C10 -101° | 0.114

### CO[C@@](SC)(C(C)=O)C(=O)c1cnc(/C=N/O)nn1

1: C1-O2-C3-S4 175°; O2-C3-S4-C5 -48°; O2-C3-C6-C7 -91°; O2-C3-C9-O10 17°; C3-C9-C11-C12 178° | 0.000
2: C1-O2-C3-S4 -70°; O2-C3-S4-C5 -47°; O2-C3-C6-C7 -112°; O2-C3-C9-O10 21°; C3-C9-C11-C12 179° | 0.010
3: C1-O2-C3-S4 60°; O2-C3-S4-C5 53°; O2-C3-C6-C7 157°; O2-C3-C9-O10 126°; C3-C9-C11-C12 153° | 0.039
4: C1-O2-C3-S4 -61°; O2-C3-S4-C5 -53°; O2-C3-C6-C7 60°; O2-C3-C9-O10 20°; C3-C9-C11-C12 -155° | 0.042
5: C1-O2-C3-S4 61°; O2-C3-S4-C5 52°; O2-C3-C6-C7 157°; O2-C3-C9-O10 125°; C3-C9-C11-C12 155° | 0.081

### COc1ccc([C@@H](CC=O)CC2CCC2)cc1

1: C1-O2-C3-C4 180°; C5-C6-C7-C8 -61°; C6-C7-C8-C9 -163°; C7-C8-C9-O10 6°; C6-C7-C11-C12 64° | 0.000
2: C1-O2-C3-C4 0°; C5-C6-C7-C8 118°; C6-C7-C8-C9 -59°; C7-C8-C9-O10 -109°; C6-C7-C11-C12 60° | 0.027
3: C1-O2-C3-C4 0°; C5-C6-C7-C8 -60°; C6-C7-C8-C9 -170°; C7-C8-C9-O10 -125°; C6-C7-C11-C12 62° | 0.034
4: C1-O2-C3-C4 -2°; C5-C6-C7-C8 116°; C6-C7-C8-C9 -56°; C7-C8-C9-O10 -103°; C6-C7-C11-C12 62° | 0.045
5: C1-O2-C3-C4 -180°; C5-C6-C7-C8 111°; C6-C7-C8-C9 -70°; C7-C8-C9-O10 -12°; C6-C7-C11-C12 59° | 0.064

### CN(C)N1CC[C@@H](F)CC1=O

conformer: shape; relative energy (eV)
1: C1-N2-N4-C5 -106°; 0.000
2: C1-N2-N4-C5 -120°; 0.136
3: C1-N2-N4-C5 67°; 0.177
4: C1-N2-N4-C5 -66°; 0.208
5: C1-N2-N4-C5 64°; 0.284

### N#Cc1nc(/C=N/[C@@]2(C(F)F)CNC[C@@H](CN)C2)ns1

conformer: shape | relative energy (eV)
1: N4-C5-C6-N7 1°; C6-N7-C8-C9 16°; N7-C8-C9-F10 -68°; C14-C15-C16-N17 -62°; C15-C16-N17-H31 -70°; N7 on C8 equatorial; C9 on C8 axial; C16 on C15 equatorial | 0.000
2: N4-C5-C6-N7 -178°; C6-N7-C8-C9 27°; N7-C8-C9-F10 -72°; C14-C15-C16-N17 -176°; C15-C16-N17-H31 -174°; N7 on C8 equatorial; C9 on C8 axial; C16 on C15 equatorial | 0.046
3: N4-C5-C6-N7 1°; C6-N7-C8-C9 120°; N7-C8-C9-F10 168°; C14-C15-C16-N17 -63°; C15-C16-N17-H31 -167°; N7 on C8 equatorial; C9 on C8 axial; C16 on C15 equatorial | 0.065
4: N4-C5-C6-N7 2°; C6-N7-C8-C9 179°; N7-C8-C9-F10 -62°; C14-C15-C16-N17 -178°; C15-C16-N17-H31 -175°; N7 on C8 equatorial; C9 on C8 axial; C16 on C15 equatorial | 0.116
5: N4-C5-C6-N7 -180°; C6-N7-C8-C9 -177°; N7-C8-C9-F10 67°; C14-C15-C16-N17 -177°; C15-C16-N17-H31 69°; N7 on C8 equatorial; C9 on C8 axial; C16 on C15 equatorial | 0.120

### N#Cc1nc(/C=N/[C@@]2(C(F)F)CNC[C@H](CN)C2)ns1

1: N4-C5-C6-N7 0°; C6-N7-C8-C9 101°; N7-C8-C9-F10 -69°; C14-C15-C16-N17 172°; C15-C16-N17-H31 168°; N7 on C8 axial; C9 on C8 equatorial; C16 on C15 equatorial | 0.000
2: N4-C5-C6-N7 -180°; C6-N7-C8-C9 102°; N7-C8-C9-F10 -69°; C14-C15-C16-N17 171°; C15-C16-N17-H31 169°; N7 on C8 axial; C9 on C8 equatorial; C16 on C15 equatorial | 0.018
3: N4-C5-C6-N7 -180°; C6-N7-C8-C9 104°; N7-C8-C9-F10 -69°; C14-C15-C16-N17 -64°; C15-C16-N17-H31 163°; N7 on C8 axial; C9 on C8 equatorial; C16 on C15 equatorial | 0.054
4: N4-C5-C6-N7 0°; C6-N7-C8-C9 -104°; N7-C8-C9-F10 -174°; C14-C15-C16-N17 -63°; C15-C16-N17-H31 164°; N7 on C8 axial; C9 on C8 equatorial; C16 on C15 equatorial | 0.070
5: N4-C5-C6-N7 -3°; C6-N7-C8-C9 46°; N7-C8-C9-F10 176°; C14-C15-C16-N17 -64°; C15-C16-N17-H31 161°; N7 on C8 axial; C9 on C8 equatorial; C16 on C15 equatorial | 0.131